Computed isomers of C14H16O (isolated molecules, 298.15 K, machine-learned potential, ±3 kJ/mol)

isomer                        ΔH relative to the lowest isomer listed (kJ/mol)
C=C(C)CC(=O)/C=C/c1ccc(C)cc1  7
CC/C=C/C=C/C=C\Oc1ccccc1      93
COc1ccc(/C=C/C=C/C2CC2)cc1    139
CC(=O)C/C=C/C=C/c1ccc(C)cc1   0
C=C(C)/C=C/C=C/c1ccc(OC)cc1   81
OCC/C=C/C=C/C=C/c1ccccc1      60
Cc1ccc(/C=C/C=C/C=C/CO)cc1    56
OC/C=C/C=C/C=C/Cc1ccccc1      78
C=CCCC(=O)/C=C/Cc1ccccc1      41
C/C=C/C=C/C=C/c1ccc(OC)cc1    83
C=CC/C=C/C(=O)CCc1ccccc1      38
COC/C=C/C=C/C=C/c1ccccc1      108